**Torsional profiles of C#CC[C@@H]1CCCC1=O (calculated, gas phase, the rest relaxed at each angle, atoms numbered as in the SMILES, hydrogens last, from a machine-learned potential, ±0.004 eV)**

| C2-C3-C4-C5 angle (degrees) | torsional energy (eV) |
| --- | --- |
| 0 | 0.134 |
| 60 | 0.005 |
| 120 | 0.293 |
| 180 | 0.133 |
| 240 | 0.132 |
| 300 | 0.000 |